**Enthalpies of isomers of C6H12O2 (computed, gas phase, 298.15 K, ±0.18 kcal/mol)**

isomer: enthalpy above the lowest of these (kcal/mol)
CO[C@@H]1CO[C@H](C)C1: 0.5
CO[C@@H]1CO[C@@H](C)C1: 0.0